# Reaction thermochemistry, calculated (gas phase, 298.15 K, ±0.03 eV)

| reaction | heat of reaction (eV) | ΔG (eV) |
| --- | --- | --- |
| C=CC(Cl)OC(C)=O + C ⇌ C=CC + CC(=O)OCCl | 0.293 | 0.190 |
| C=CC(Cl)OC(C)=O + ClCl ⇌ C=CC(Cl)(Cl)OC(C)=O + Cl | -0.968 | -0.911 |
| Cc1cccc(S(C)=O)c1 + ClCl ⇌ Cc1cccc(S(=O)CCl)c1 + Cl | -1.078 | -1.049 |
| Cc1cccc(S(C)=O)c1 + O[N+](=O)[O-] ⇌ Cc1ccc([N+](=O)[O-])c(S(C)=O)c1 + O | -1.257 | -1.169 |